# Reaction enthalpies from bond strengths (computed, isolated molecules, 298.15 K, bond dissociation enthalpies in kJ/mol, from a machine-learned potential, ±3 kJ/mol)

CC(=O)Nc1nc(Cc2ccccc2)c[nH]1 + O -> CC(=O)Nc1nc(O)c[nH]1 + Cc1ccccc1; broken C-C in CC(=O)Nc1nc(Cc2ccccc2)c[nH]1 410.1, O-H in O 496.4; formed C-O in CC(=O)Nc1nc(O)c[nH]1 489.8, C-H in Cc1ccccc1 374.7; ΔH 906.5 - 864.5 = 42.0 kJ/mol